Enthalpies of isomers (computed, isolated molecules, 298.15 K, ±0.2 kcal/mol):

**C4H5BrFN**

isomer: ΔH relative to the lowest isomer listed (kcal/mol)
N#CC[C@H](Br)CF: 0.0
FC/C=C/C=N/Br: 33.4

**C14H15BBrN5O3**

COc1c(CNC#N)cn(/C=C(/B(O)O)c2cc(C)cnn2)c1Br: 0.0
COc1c(CNC#N)cn(/C=C(\B(O)O)c2cc(C)cnn2)c1Br: 5.6

**C7H15N**

C[C@H]1CCN[C@@H](C)C1: 0.0
C[C@H]1CCN[C@H](C)C1: 2.1

**C7H8BrNO**

NC(=O)[C@@H]1C=C[C@H](Br)C=C1: 0.0
NC(=O)[C@@H]1C=C[C@@H](Br)C=C1: 1.4

**C8H10O5**

CC(=O)/C(O)=C/C(=O)CCC(=O)O: 0.0
CC(=O)/C(O)=C\C(=O)CCC(=O)O: 7.8

**C6H9BN2O2**

C=C[C@H](C#N)N/C=C\B(O)O: 0.0
C=C[C@H](C#N)N/C=C/B(O)O: 0.7